# Computed conformers (isolated molecules, atoms numbered as in the SMILES, hydrogens last, ±0.4 kJ/mol)

## CC(C)c1ccc(/C=N\[C@H]2CCO2)c([Si](C)(C)C)c1

conformer	shape	energy above the lowest (kJ/mol)
1	C1-C2-C4-C5 -63°; C6-C7-C8-N9 42°; C8-N9-C10-C11 166°; C7-C14-Si15-C16 52°	0.00
2	C1-C2-C4-C5 -62°; C6-C7-C8-N9 -46°; C8-N9-C10-C11 109°; C7-C14-Si15-C16 71°	2.40
3	C1-C2-C4-C5 -58°; C6-C7-C8-N9 51°; C8-N9-C10-C11 50°; C7-C14-Si15-C16 172°	3.65
4	C1-C2-C4-C5 119°; C6-C7-C8-N9 89°; C8-N9-C10-C11 -98°; C7-C14-Si15-C16 -178°	5.81

## CCN1CCC[C@H](C(F)F)[C@H]([C@](S)(CC)C2(C)CC2)C1

conformer	shape	energy above the lowest (kJ/mol)
1	C1-C2-N3-C4 -164°; C6-C7-C8-F9 -60°; C7-C11-C12-S13 168°; C11-C12-S13-H35 178°; C11-C12-C14-C15 52°	0.00
2	C1-C2-N3-C4 65°; C6-C7-C8-F9 -47°; C7-C11-C12-S13 174°; C11-C12-S13-H35 -33°; C11-C12-C14-C15 46°	9.66
3	C1-C2-N3-C4 67°; C6-C7-C8-F9 -59°; C7-C11-C12-S13 -72°; C11-C12-S13-H35 -61°; C11-C12-C14-C15 -48°	14.93
4	C1-C2-N3-C4 164°; C6-C7-C8-F9 -153°; C7-C11-C12-S13 59°; C11-C12-S13-H35 170°; C11-C12-C14-C15 85°	15.94
5	C1-C2-N3-C4 -164°; C6-C7-C8-F9 55°; C7-C11-C12-S13 -49°; C11-C12-S13-H35 -169°; C11-C12-C14-C15 90°	16.99

## CCN1CCC[C@H](C(F)F)[C@H]([C@@](S)(CC)C2(C)CC2)C1

conformer	shape	energy above the lowest (kJ/mol)
1	C1-C2-N3-C4 -163°; C6-C7-C8-F9 55°; C7-C11-C12-S13 -77°; C11-C12-S13-H35 170°; C11-C12-C14-C15 63°	0.00
2	C1-C2-N3-C4 -64°; C6-C7-C8-F9 -177°; C7-C11-C12-S13 63°; C11-C12-S13-H35 170°; C11-C12-C14-C15 -174°	7.88
3	C1-C2-N3-C4 -64°; C6-C7-C8-F9 179°; C7-C11-C12-S13 172°; C11-C12-S13-H35 -157°; C11-C12-C14-C15 -170°	8.26
4	C1-C2-N3-C4 169°; C6-C7-C8-F9 125°; C7-C11-C12-S13 -70°; C11-C12-S13-H35 70°; C11-C12-C14-C15 49°	12.57
5	C1-C2-N3-C4 -163°; C6-C7-C8-F9 43°; C7-C11-C12-S13 47°; C11-C12-S13-H35 52°; C11-C12-C14-C15 -55°	16.52